# Wheel of single atoms of F and Li, Li13F13, calculated

Start (Å):
Li 4.80 1.71 0.03
F 4.00 3.43 0.02
Li 2.59 4.59 -0.08
F 0.91 5.04 -0.10
Li -0.89 4.95 -0.05
F -2.72 4.52 0.02
Li -4.05 3.26 0.03
F -4.84 1.78 0.04
Li -5.40 -0.06 0.03
F -4.82 -1.74 -0.08
Li -3.92 -3.31 0.14
F -2.75 -4.68 -0.17
Li -0.96 -5.12 0.04
F 0.90 -5.03 0.10
Li 2.66 -4.67 0.10
F 3.90 -3.35 -0.03
Li 4.76 -1.73 -0.12
F -3.57 0.02 0.02
Li -1.80 -0.06 -0.14
F -0.09 0.02 0.12
Li 1.67 -0.01 0.05
F 3.58 -0.11 -0.01
Li -0.04 -3.44 -0.01
F 0.07 -1.80 -0.03
Li 0.03 1.73 0.03
F -0.04 3.50 0.00

Relaxed: Li13F13
Energy released: 325 kcal/mol, ±2%

Relaxed positions (Å):
Li 2.39 1.29 0.66
F 1.67 2.79 1.11
Li 0.94 4.32 0.49
F 0.74 5.39 -0.84
Li -0.87 4.82 -1.14
F -2.25 3.92 -1.72
Li -2.15 2.86 -0.39
F -1.81 1.15 0.20
Li -3.08 -0.09 0.62
F -4.14 -1.13 1.49
Li -3.37 -2.50 0.79
F -2.47 -4.02 0.45
Li -1.34 -5.28 0.25
F -0.02 -4.55 -0.56
Li 1.32 -3.43 -0.84
F 2.84 -2.68 -0.32
Li 4.15 -1.63 0.02
F -2.17 -1.47 -0.24
Li -0.74 -0.34 -0.37
F 0.79 0.38 0.37
Li 1.80 -1.02 -0.22
F 3.42 -0.09 0.18
Li -1.17 -2.95 -0.52
F 0.34 -1.90 -0.92
Li -0.06 2.01 0.86
F -0.79 3.62 0.52